# Calculated geometry (gas phase, Å, at the energy minimum)

44
C19H23NS
C -1.0286 1.5345 0.8219
H -2.1814 -1.3367 -1.8651
H 0.0815 -0.9303 1.7571
C 1.4437 -0.1725 -0.7082
H 1.0149 -2.7676 0.3422
H -2.1963 0.7711 -0.8078
S 3.6142 0.7359 0.3233
C -0.9710 1.5555 2.2174
H 0.3669 -3.3679 1.8597
C -0.8461 -3.8364 0.1340
C -1.2926 -3.1847 -1.1695
H 1.6970 3.0364 -1.6711
H -2.8305 -1.9212 -0.3440
H -1.7254 -4.0494 0.7504
H 1.4564 0.4887 1.4050
H 4.5467 0.3995 -1.9056
C 0.0914 -2.9154 0.9061
C -0.5666 -1.5640 1.1572
C -0.9766 -0.8620 -0.1419
C 1.9595 0.2965 0.4748
H -0.4302 -3.0807 -1.8305
N 0.1714 -0.6368 -1.0086
C -1.7877 0.4288 0.1447
H -2.6386 0.1483 0.7708
H 0.6605 2.9031 -3.1969
H -2.0178 -3.8175 -1.6839
H -1.5319 0.8150 2.7737
C -0.3382 2.5577 -1.3732
H -0.3618 -4.7925 -0.0691
C 0.5091 3.4448 2.1838
H -0.0702 -0.5218 -1.9781
C -0.3210 2.5115 0.0994
C -0.2048 2.4904 2.9007
H 1.1028 4.1854 2.7006
H 2.2384 -0.5117 -2.7497
C 0.4343 3.4587 0.7993
C 3.6423 0.3054 -1.3294
H 0.9596 4.2204 0.2395
C -1.9061 -1.8114 -0.9175
C 0.7285 2.8577 -2.1195
H -0.1742 2.4810 3.9813
H -1.4817 -1.7120 1.7396
C 2.4354 -0.1671 -1.7447
H -1.2757 2.3332 -1.8683

Structure: C=Cc1ccccc1CC1(Nc2ccsc2)CCCCC1

26
C10H14N2
C -1.2473 -0.3141 -0.3771
N -0.5326 0.3618 1.9040
C -3.0700 0.2434 3.0372
H 3.0538 -1.9813 -1.0685
C 0.6528 1.0124 -1.3675
H -1.6150 -1.3310 -0.5395
H -3.2358 -1.0881 1.3431
H -4.1220 0.1672 3.3082
C 2.8553 0.0684 -1.6770
H -1.9032 0.3372 -0.9610
C 1.9734 1.1458 -1.7740
H -3.4827 0.5870 0.9447
C -1.4509 0.0204 1.0931
H -2.4976 -0.4398 3.6602
H 4.6521 -0.6484 -2.2884
C 1.0584 -1.2586 -0.7554
C 2.3814 -1.1377 -1.1580
C 0.1681 -0.1905 -0.8560
H 0.7123 -2.2035 -0.3554
H -2.7221 1.2493 3.2594
H 4.3708 0.9324 -2.7130
H 2.3259 2.0912 -2.1660
H 0.3680 0.3822 1.4245
H -0.0142 1.8610 -1.4524
C -2.8770 -0.0789 1.5668
N 4.1982 0.2122 -2.0320

Structure: CCC(=N)Cc1ccc(N)cc1

20
C5H11NO3
H -2.0209 0.6166 0.0341
H -0.6843 1.1520 1.0807
H 0.5014 -2.8098 1.3812
O 0.9937 -0.8237 0.3453
H -2.0257 -1.6091 1.4176
H 2.6631 -0.1994 -0.6044
H 1.4008 1.8196 0.0571
C 1.1101 1.2711 -0.8466
H 1.3412 -0.6962 -1.6840
H -0.6519 -0.9912 2.3526
O -0.7601 2.6353 -0.9481
C 1.5876 -0.1649 -0.7589
C -0.9393 -1.5468 1.4544
H -1.1945 2.7540 -1.7960
C -0.4241 -0.8136 0.2381
H 1.5461 1.7624 -1.7148
N -0.3387 1.2605 -0.9992
C -0.9391 0.6121 0.1599
O -0.4506 -2.8702 1.4990
H -0.7148 -1.3587 -0.6679

Structure: OC[C@H]1CN(O)CCO1

22
C8H7N3O2S2
C 0.0911 -1.8989 -0.7259
C 0.2219 -0.5991 -0.3174
C -2.1386 -0.0008 -0.0592
S -4.6906 1.0662 0.3643
C -3.6144 3.0943 1.0580
H 4.1664 -2.0910 1.0783
N -4.8282 2.6102 0.9121
H 4.2464 -0.1009 -0.2451
H 4.3349 -1.2441 -1.5853
O -2.6351 -1.0573 -0.4076
H -0.5845 1.2100 0.3182
H -0.8191 -2.4517 -0.8661
N -0.8178 0.2812 0.0013
H 1.8926 0.8044 0.0882
C 2.4574 -1.1750 -0.5598
S 1.6243 -2.6140 -0.9916
O 4.5642 -2.1108 0.2051
C 1.5819 -0.1845 -0.2191
C -2.9918 1.1466 0.3581
C 3.9507 -1.1000 -0.5770
N -2.5408 2.3115 0.7597
H -3.4710 4.1036 1.4110

Structure: O=C(Nc1csc(CO)c1)c1ncns1